Bonds broken and formed (calculated, gas phase, 298.15 K, bond dissociation enthalpies in kJ/mol, from a machine-learned potential, ±2 kJ/mol)

N=CC=Cc1ccccc1 + chlorine (ClCl) → N=CC=Cc1ccc(Cl)cc1 + hydrogen chloride (Cl): ΔH -126 kJ/mol
  broken: C-H in N=CC=Cc1ccccc1 469, Cl-Cl in chlorine (ClCl) 242
  formed: C-Cl in N=CC=Cc1ccc(Cl)cc1 406, H-Cl in hydrogen chloride (Cl) 431

NC(=O)C=C=CCF + chloromethane (CCl) → CCF + NC(=O)C=C=CCl: ΔH 5 kJ/mol
  broken: C-C in NC(=O)C=C=CCF 330, C-Cl in chloromethane (CCl) 350
  formed: C-C in CCF 388, C-Cl in NC(=O)C=C=CCl 287

CC(=O)Nc1nc(C(F)(F)F)cs1 + methane (C) → Cc1nc(C(F)(F)F)cs1 + acetamide (CC(N)=O): ΔH 6 kJ/mol
  broken: C-N in CC(=O)Nc1nc(C(F)(F)F)cs1 479, C-H in methane (C) 438
  formed: C-C in Cc1nc(C(F)(F)F)cs1 444, N-H in acetamide (CC(N)=O) 467

O=CC=NOC(=O)COc1ccccc1 + ammonia (N) → formamide (NC=O) + C=NOC(=O)COc1ccccc1: ΔH -36 kJ/mol
  broken: C-C in O=CC=NOC(=O)COc1ccccc1 371, N-H in ammonia (N) 449
  formed: C-N in formamide (NC=O) 416, C-H in C=NOC(=O)COc1ccccc1 440

CN(C)C(=O)CS(C)=O + methane (C) → CC(=O)CS(C)=O + dimethylamine (CNC): ΔH 73 kJ/mol
  broken: C-N in CN(C)C(=O)CS(C)=O 391, C-H in methane (C) 438
  formed: C-C in CC(=O)CS(C)=O 363, N-H in dimethylamine (CNC) 393